Relaxed molecules: calculated positions (Å); atoms in the order of the SMILES, hydrogens last

## O=C[C@H]1C[C@@H]1Cc1ccccc1

Angles: O1–C2–C3 124°, C2–C3–C4 117°, C2–C3–C5 117°, C4–C3–C5 58°, C3–C4–C5 61°, C3–C5–C4 61°, C3–C5–C6 118°, C4–C5–C6 121°, C5–C6–C7 112°, C6–C7–C8 120°, C6–C7–C12 121°, C8–C7–C12 119°, C7–C8–C9 121°, C8–C9–C10 120°, C9–C10–C11 120°, C10–C11–C12 120°, C7–C12–C11 121°

atom,x (Å),y (Å),z (Å)
O1,0.858,-0.746,3.552
C2,0.554,-1.478,2.636
C3,-0.605,-1.245,1.755
C4,-1.795,-0.510,2.347
C5,-0.912,0.195,1.388
C6,-1.375,0.494,-0.016
C7,-0.225,0.554,-0.987
C8,0.591,1.683,-1.044
C9,1.683,1.729,-1.901
C10,1.976,0.641,-2.718
C11,1.168,-0.489,-2.670
C12,0.076,-0.530,-1.810
H13,1.162,-2.371,2.414
H14,-0.795,-1.996,1.001
H15,-1.705,-0.259,3.394
H16,-2.771,-0.821,2.007
H17,-0.216,0.903,1.822
H18,-1.912,1.444,-0.019
H19,-2.084,-0.275,-0.330
H20,0.368,2.534,-0.412
H21,2.304,2.614,-1.935
H22,2.822,0.677,-3.388
H23,1.386,-1.337,-3.305
H24,-0.553,-1.410,-1.780

## NNC(=O)NC(F)F

Angles: N1–N2–C3 120°, N2–C3–O4 122°, N2–C3–N5 114°, O4–C3–N5 124°, C3–N5–C6 121°, N5–C6–F7 111°, N5–C6–F8 111°, F7–C6–F8 105°

atom,x (Å),y (Å),z (Å)
N1,1.212,0.387,-1.654
N2,0.550,1.274,-0.797
C3,-0.124,0.798,0.303
O4,-0.529,1.544,1.171
N5,-0.314,-0.559,0.297
C6,-1.066,-1.186,1.294
F7,-0.339,-2.163,1.896
F8,-2.142,-1.819,0.758
H9,2.213,0.434,-1.521
H10,0.993,0.623,-2.612
H11,0.879,2.221,-0.696
H12,0.061,-1.093,-0.470
H13,-1.394,-0.462,2.031

## C#CC/C=C(/O)Cc1ccccc1

Angles: C1–C2–C3 179°, C2–C3–C4 112°, C3–C4–C5 126°, C4–C5–O6 123°, C4–C5–C7 127°, O6–C5–C7 110°, C5–C7–C8 112°, C7–C8–C9 121°, C7–C8–C13 120°, C9–C8–C13 119°, C8–C9–C10 121°, C9–C10–C11 120°, C10–C11–C12 120°, C11–C12–C13 120°, C8–C13–C12 121°

atom,x (Å),y (Å),z (Å)
C1,-3.938,-0.085,0.393
C2,-3.053,-0.702,0.928
C3,-1.960,-1.426,1.587
C4,-0.955,-0.490,2.198
C5,0.305,-0.319,1.787
O6,1.155,0.582,2.369
C7,0.995,-1.014,0.655
C8,1.144,-0.120,-0.554
C9,2.403,0.252,-1.015
C10,2.538,1.066,-2.136
C11,1.409,1.515,-2.808
C12,0.145,1.152,-2.351
C13,0.014,0.342,-1.230
H14,-4.722,0.455,-0.078
H15,-2.388,-2.069,2.357
H16,-1.488,-2.084,0.859
H17,-1.315,0.121,3.019
H18,0.672,1.083,3.032
H19,0.450,-1.916,0.384
H20,1.983,-1.321,1.003
H21,3.285,-0.094,-0.491
H22,3.523,1.346,-2.482
H23,1.510,2.145,-3.682
H24,-0.739,1.502,-2.866
H25,-0.973,0.077,-0.873

## COC(=O)/C=C\C=C\CCO

Angles: C1–O2–C3 114°, O2–C3–O4 123°, O2–C3–C5 110°, O4–C3–C5 127°, C3–C5–C6 125°, C5–C6–C7 128°, C6–C7–C8 121°, C7–C8–C9 124°, C8–C9–C10 111°, C9–C10–O11 112°

atom,x (Å),y (Å),z (Å)
C1,0.515,-4.671,-0.052
O2,1.093,-3.572,-0.761
C3,0.689,-2.360,-0.333
O4,-0.099,-2.214,0.572
C5,1.346,-1.304,-1.123
C6,1.194,0.017,-0.922
C7,0.375,0.672,0.081
C8,0.340,2.011,0.184
C9,-0.505,2.761,1.160
C10,-1.649,3.480,0.450
O11,-2.561,2.577,-0.145
H12,0.942,-5.562,-0.499
H13,0.762,-4.613,1.004
H14,-0.567,-4.666,-0.164
H15,1.998,-1.653,-1.910
H16,1.746,0.679,-1.580
H17,-0.202,0.052,0.754
H18,0.930,2.605,-0.511
H19,-0.920,2.079,1.901
H20,0.099,3.508,1.681
H21,-2.225,4.062,1.166
H22,-1.244,4.171,-0.297
H23,-2.054,1.942,-0.656

## CS/C=C(/C)CO

Angles: C1–S2–C3 99°, S2–C3–C4 126°, C3–C4–C5 121°, C3–C4–C6 123°, C5–C4–C6 116°, C4–C6–O7 112°

atom,x (Å),y (Å),z (Å)
C1,0.872,0.285,2.988
S2,0.091,-0.860,1.837
C3,-0.364,0.280,0.583
C4,-0.471,-0.001,-0.723
C5,-0.960,1.025,-1.702
C6,-0.123,-1.346,-1.292
O7,0.889,-1.249,-2.291
H8,1.153,-0.296,3.863
H9,0.172,1.060,3.290
H10,1.762,0.730,2.553
H11,-0.630,1.268,0.945
H12,-1.910,0.712,-2.139
H13,-1.103,1.993,-1.227
H14,-0.252,1.134,-2.523
H15,-0.989,-1.771,-1.800
H16,0.181,-2.035,-0.503
H17,1.683,-0.928,-1.860

## NCCSSCc1ccc([N+](=O)[O-])cc1

Angles: N1–C2–C3 116°, C2–C3–S4 114°, C3–S4–S5 104°, S4–S5–C6 103°, S5–C6–C7 112°, C6–C7–C8 120°, C6–C7–C15 120°, C8–C7–C15 119°, C7–C8–C9 121°, C8–C9–C10 118°, C9–C10–N11 119°, C9–C10–C14 122°, N11–C10–C14 119°, C10–N11–O12 118°, C10–N11–O13 118°, O12–N11–O13 125°, C10–C14–C15 118°, C7–C15–C14 121°

atom,x (Å),y (Å),z (Å)
N1,-1.952,2.588,-2.695
C2,-1.682,1.415,-1.882
C3,-0.221,1.164,-1.529
S4,0.548,2.522,-0.592
S5,-0.494,2.560,1.151
C6,0.476,1.452,2.237
C7,0.581,0.065,1.691
C8,-0.517,-0.799,1.734
C9,-0.451,-2.058,1.159
C10,0.729,-2.438,0.536
N11,0.804,-3.766,-0.086
O12,-0.191,-4.474,-0.029
O13,1.855,-4.082,-0.624
C14,1.839,-1.612,0.483
C15,1.756,-0.354,1.069
H16,-1.478,2.521,-3.585
H17,-1.593,3.416,-2.236
H18,-2.257,1.494,-0.959
H19,-2.056,0.537,-2.411
H20,-0.099,0.234,-0.973
H21,0.391,1.105,-2.433
H22,-0.070,1.471,3.181
H23,1.458,1.894,2.392
H24,-1.433,-0.473,2.207
H25,-1.288,-2.738,1.180
H26,2.736,-1.952,-0.010
H27,2.605,0.313,1.028